Computed binding of pairs of molecules (gas phase, best geometry found, against the relaxed molecules far apart, ±0.4 kJ/mol):

pair                               interaction energy (kJ/mol)
C1CCCC1 with CSSC                  -14
c1cc[nH]c1 with Fc1ccccc1          -19
C=C=CCF with O=c1cc[nH]c(=O)[nH]1  -32